# Geometry and vibrations (calculated, gas phase, Å, at the energy minimum)

## CO[C@@H]1CC[C@@](C#N)(C(C)=O)[C@@H](S(N)(=O)=O)C1, C10H16N2O4S

Vibrational wavenumbers, cm⁻¹: 50, 60, 74, 81, 111, 120, 153, 154, 163, 184, 200, 228, 234, 264, 279, 304, 330, 357, 374, 407, 435, 465, 474, 491, 504, 522, 542, 567, 570, 611, 636, 674, 700, 774, 848, 865, 895, 934, 947, 967, 989, 1000, 1037, 1073, 1087, 1095, 1104, 1140, 1149, 1159, 1181, 1186, 1205, 1208, 1236, 1249, 1294, 1310, 1349, 1364, 1374, 1389, 1397, 1402, 1410, 1415, 1467, 1477, 1481, 1482, 1493, 1496, 1511, 1520, 1601, 1760, 2289, 2998, 3006, 3048, 3056, 3060, 3062, 3070, 3074, 3106, 3118, 3121, 3124, 3147, 3171, 3524, 3649
Zero-point energy: 167.6 kcal/mol
Entropy at 298.15 K (vibrations below 60 cm^-1 counted as 60): 556.2 J/(mol K)
Rotational constants (GHz): 0.549, 0.426, 0.339

33
C10H16N2O4S
H -1.3818 -2.8695 3.1536
O -1.5217 -1.4155 1.7630
H 0.8449 -1.4249 0.4646
C -1.3514 -0.0293 1.5311
C -1.0696 -1.8368 3.0334
H -1.5163 -1.2308 3.8269
H 2.6465 1.8079 1.4824
C 0.1819 1.0921 -1.8196
H -2.0139 1.3701 0.0595
O 3.2220 -0.6504 1.0216
H -3.1444 0.0487 0.3600
C 0.7693 -0.3654 0.2128
N 0.7044 -2.2352 -2.7279
H 0.6740 0.1375 2.2904
H -1.6642 -1.5634 -0.7197
O 2.8143 0.0441 -1.3472
H -2.0386 -0.2692 -1.8440
C 0.1137 0.3650 1.3825
H 0.1501 1.4410 1.2241
H 0.1000 2.1493 -3.6570
O 0.2487 2.0966 -1.1417
N 2.6874 1.6675 0.4844
C 0.2147 1.1260 -3.3152
C 0.4494 -1.3532 -2.0251
C -2.0901 0.2981 0.2467
H -1.7842 0.5326 2.3674
H -0.5535 0.4836 -3.7440
H 0.0184 -1.7870 3.1191
S 2.5110 0.1104 0.0470
C -1.5188 -0.5021 -0.9133
H 2.1103 2.3057 -0.0478
H 1.1790 0.7288 -3.6362
C 0.0086 -0.2722 -1.1319

## CO[C@@H]1CC[C@@](C#N)(C(C)=O)[C@H](S(N)(=O)=O)C1, C10H16N2O4S

Vibrational wavenumbers, cm⁻¹: 50, 63, 74, 98, 104, 121, 135, 143, 156, 171, 188, 211, 231, 254, 260, 277, 297, 307, 366, 391, 413, 430, 471, 488, 494, 499, 512, 551, 574, 592, 613, 630, 699, 782, 829, 894, 923, 931, 962, 975, 984, 1020, 1051, 1055, 1080, 1099, 1114, 1140, 1152, 1174, 1177, 1183, 1200, 1227, 1236, 1266, 1284, 1311, 1328, 1349, 1352, 1376, 1396, 1396, 1406, 1421, 1466, 1482, 1484, 1492, 1496, 1504, 1510, 1519, 1586, 1786, 2282, 2961, 3006, 3049, 3049, 3050, 3058, 3065, 3070, 3101, 3109, 3117, 3126, 3144, 3173, 3544, 3668
Zero-point energy: 167.0 kcal/mol
Entropy at 298.15 K (vibrations below 60 cm^-1 counted as 60): 564.7 J/(mol K)
Rotational constants (GHz): 0.583, 0.376, 0.300

33
C10H16N2O4S
C -1.5461 1.0775 0.0251
O 2.9067 -0.9509 -1.4270
S 1.5212 -1.2913 -1.4587
C 0.6460 -0.0054 -0.5588
N -1.8864 -2.3631 -0.2022
H -1.2156 2.0296 -0.3923
H 1.9347 1.4226 4.5018
C -1.1575 0.3546 -2.3098
H 2.6505 0.7775 3.0167
C 1.0063 -0.0372 0.9219
H 0.6890 -0.9841 1.3609
H -1.6677 1.8017 2.0450
C -2.1408 -0.4625 -3.0873
C -0.8714 -0.0264 -0.8286
H 0.6677 2.0612 1.2928
O 0.5794 1.0227 3.0656
H -3.0834 -0.5370 -2.5433
C -1.4437 -1.3304 -0.4781
H 0.6249 -3.2535 -0.8402
C 0.3181 1.0929 1.6810
H -1.7506 -1.4717 -3.2086
C 1.8813 1.4410 3.4176
H 2.0900 0.0297 1.0135
H -1.5265 0.0518 1.9321
O -0.6257 1.3479 -2.7389
C -1.1824 0.9937 1.4989
H 2.0733 2.4586 3.0651
N 1.3540 -2.6258 -0.5355
H 2.2412 -3.0625 -0.3394
H -2.2999 -0.0011 -4.0561
H -2.6264 1.0147 -0.1115
O 0.8172 -1.4806 -2.6903
H 1.0224 0.9058 -1.0314